# Computed conformers of CC(=O)[C@@H]1CC[C@H]2CCO[C@@H]2C1 (gas phase, atoms numbered as in the SMILES, hydrogens last, ±0.004 eV)

conformer	shape	energy above the lowest (eV)
1	C1-C2-C4-C5 -177°; C2 on C4 equatorial; C8 on C7 equatorial; O10 on C11 equatorial	0.000
2	C1-C2-C4-C5 -85°; C2 on C4 equatorial; C8 on C7 equatorial; O10 on C11 equatorial	0.013
3	C1-C2-C4-C5 84°; C2 on C4 equatorial; C8 on C7 equatorial; O10 on C11 equatorial	0.033
4	C1-C2-C4-C5 -58°	0.246
5	C1-C2-C4-C5 -163°	0.249